Calculated tautomeric equilibria (isolated molecules, 298.15 K, ±2 kJ/mol)

{"tautomer_a": "OC1=NC(c2ccncc2)C1OC(F)(F)F", "tautomer_b": "O=C1NC(c2ccncc2)C1OC(F)(F)F", "delta_h_a_to_b_kj_per_mol": -60, "delta_g_a_to_b_kj_per_mol": -60, "b_at_equilibrium": ">99"}
{"tautomer_a": "OC1=C(OC(F)(F)F)C(c2ccncc2)N1", "tautomer_b": "O=C1NC(c2ccncc2)C1OC(F)(F)F", "delta_h_a_to_b_kj_per_mol": -128, "delta_g_a_to_b_kj_per_mol": -128, "b_at_equilibrium": ">99"}
{"tautomer_a": "OC(=NCF)NCCl", "tautomer_b": "O=C(NCF)NCCl", "delta_h_a_to_b_kj_per_mol": -59, "delta_g_a_to_b_kj_per_mol": -59, "b_at_equilibrium": ">99"}
{"tautomer_a": "OC(=NCCl)NCF", "tautomer_b": "O=C(NCF)NCCl", "delta_h_a_to_b_kj_per_mol": -60, "delta_g_a_to_b_kj_per_mol": -62, "b_at_equilibrium": ">99"}
{"tautomer_a": "CN(C)COC(O)C(=N)C(C)(C)C", "tautomer_b": "CN(C)COC(=O)C(N)C(C)(C)C", "delta_h_a_to_b_kj_per_mol": -83, "delta_g_a_to_b_kj_per_mol": -85, "b_at_equilibrium": ">99"}
{"tautomer_a": "CN(C)COC(O)=C(N)C(C)(C)C", "tautomer_b": "CN(C)COC(=O)C(N)C(C)(C)C", "delta_h_a_to_b_kj_per_mol": -113, "delta_g_a_to_b_kj_per_mol": -115, "b_at_equilibrium": ">99"}